Isomers (computed, isolated molecules, 298.15 K)

**C8H13NO4 (±0.01 eV)**

isomer: relative enthalpy (eV)
COC(=O)C/N=C(\C[C@@H]1CO1)OC: 0.000
COC(=O)C/N=C(/C[C@@H]1CO1)OC: 0.178

**C3H8SSi (±0.007 eV)**

[SiH3]C/C=C\S: 0.000
[SiH3]C/C=C/S: 0.051

**C10H11N3O3 (±0.03 eV)**

CC(=O)NCC(=N)c1ccc([N+](=O)[O-])cc1: 0.000
N#CC[C@@](N)(O)Cc1ccc([N+](=O)[O-])cc1: 0.113
CC(=O)N[C@@H]1N[C@@H]1c1ccc([N+](=O)[O-])cc1: 0.668
COc1ccc(C[C@@](N)(C#N)[N+](=O)[O-])cc1: 0.921
COC[C@@](N)(C#N)c1ccc([N+](=O)[O-])cc1: 1.066
CC(=O)N[N@@]1C[C@@H]1c1ccc([N+](=O)[O-])cc1: 1.804